**Computed tautomers (isolated molecules, 298.15 K, machine-learned potential, ±0.5 kcal/mol)**

tautomer A	tautomer B	ΔH (A to B) (kcal/mol)	ΔG (A to B) (kcal/mol)
CSCC(O)=CNC(C)=O	CSCC(=O)CNC(C)=O	-5.8	-6.2
CSCC(O)=CNC(C)=O	CSC=C(O)CN=C(C)O	15.0	15.2
CSCC(O)=CNC(C)=O	C=C(O)NCC(=O)CSC	20.5	21.8
CSCC(O)=CNC(C)=O	CSCC(=O)CN=C(C)O	7.6	8.7
CSC1CC(CN)CCC1=O	CSC1CC(CN)CC=C1O	8.6	9.1
CSC1CC(CN)CCC1=O	CSC1=C(O)CCC(CN)C1	4.8	4.9